Conformers of C[S@](=O)C1=C[C@H]1CCl (calculated, isolated molecules, atoms numbered as in the SMILES, hydrogens last, ±0.4 kJ/mol)

conformer,shape,relative energy (kJ/mol)
1,C1-S2-C4-C5 124°; C5-C6-C7-Cl8 -84°,0.0
2,C1-S2-C4-C5 -123°; C5-C6-C7-Cl8 28°,0.4
3,C1-S2-C4-C5 -136°; C5-C6-C7-Cl8 147°,1.1
4,C1-S2-C4-C5 -26°; C5-C6-C7-Cl8 -83°,1.5

15
C[S@](=O)C1=C[C@H]1CCl conformer 1, 0.0 kJ/mol
C 2.08 1.21 -0.67
S 0.94 0.26 -1.69
O 0.49 1.14 -2.79
C -0.32 0.21 -0.47
C -1.56 0.46 -0.16
C -0.77 -0.29 0.88
C -1.01 -1.76 1.09
Cl -2.39 -2.01 2.21
H 2.98 1.35 -1.26
H 1.62 2.17 -0.44
H 2.30 0.65 0.24
H -2.51 0.88 -0.41
H -0.44 0.24 1.77
H -0.15 -2.25 1.55
H -1.26 -2.26 0.16

15
C[S@](=O)C1=C[C@H]1CCl conformer 2, 0.4 kJ/mol
C -1.60 -1.25 -0.87
S -1.53 -1.14 0.92
O -2.51 -0.12 1.33
C 0.06 -0.37 0.96
C 1.29 -0.38 1.37
C 0.82 0.90 0.73
C 1.28 1.36 -0.63
Cl 1.71 0.01 -1.71
H -2.56 -1.70 -1.11
H -0.78 -1.86 -1.23
H -1.55 -0.24 -1.28
H 2.11 -0.89 1.82
H 0.60 1.75 1.38
H 0.49 1.93 -1.13
H 2.16 1.99 -0.55

15
C[S@](=O)C1=C[C@H]1CCl conformer 3, 1.1 kJ/mol
C -0.24 -1.31 -1.76
S -1.72 -0.91 -0.81
O -2.39 0.19 -1.52
C -0.85 -0.20 0.54
C -0.72 -0.09 1.83
C -0.02 0.97 1.01
C 1.48 0.94 0.88
Cl 2.00 1.56 -0.72
H 0.32 -0.39 -1.93
H 0.35 -2.04 -1.21
H -0.59 -1.73 -2.70
H -0.95 -0.43 2.82
H -0.46 1.96 0.96
H 1.96 1.57 1.62
H 1.86 -0.08 0.97

15
C[S@](=O)C1=C[C@H]1CCl conformer 4, 1.5 kJ/mol
C 1.89 1.25 -1.35
S 0.11 1.46 -1.24
O -0.15 2.46 -0.18
C -0.20 -0.12 -0.54
C 0.08 -1.37 -0.33
C -1.23 -0.90 0.23
C -1.38 -0.64 1.70
Cl -1.70 -2.17 2.58
H 2.29 1.09 -0.35
H 2.29 2.16 -1.79
H 2.10 0.39 -2.00
H 0.73 -2.22 -0.48
H -2.14 -1.21 -0.27
H -0.47 -0.22 2.12
H -2.21 0.02 1.91